Computed positions (Å) and forces (meV/Å, ±9), distorted molecules. Atoms in the order of the SMILES, hydrogens last

## CC(C)C[C@@H](C)OC(=O)CCl

Energy above the relaxed shape: 1517 meV

atom x y z Fx Fy Fz
C1 -1.608 -1.572 -0.319 -782 2046 1146
C2 -0.484 -1.060 -1.121 2796 2192 -2097
C3 -0.221 -1.928 -2.398 626 -2027 4731
C4 0.894 -0.883 -0.290 -5061 -4322 344
C5 0.720 -0.050 0.884 2220 1667 1277
C6 2.049 0.094 1.633 1031 2893 -1542
O7 0.359 1.257 0.444 -467 996 -695
C8 -0.334 2.048 1.287 1118 543 -5246
O9 -0.591 1.801 2.374 -1157 -1456 5714
C10 -0.793 3.313 0.630 1695 1457 -1477
Cl11 -1.930 2.997 -0.717 187 38 356
H12 -1.873 -0.812 0.478 57 -810 -807
H13 -1.383 -2.477 0.203 47 -838 23
H14 -2.444 -1.635 -0.993 -647 -486 118
H15 -0.691 -0.004 -1.597 -8 -1694 1311
H16 0.042 -2.974 -2.029 -496 935 -474
H17 -1.089 -1.988 -2.935 -1955 -98 -1737
H18 0.620 -1.645 -2.914 1654 1111 -1502
H19 1.579 -0.628 -0.963 3082 1656 -2352
H20 1.147 -1.942 0.023 -112 1049 -30
H21 -0.027 -0.362 1.572 -670 -629 447
H22 1.979 0.789 2.480 -96 -118 -338
H23 2.379 -0.802 2.002 668 -2445 950
H24 2.929 0.470 0.935 -1991 -580 1166
H25 0.101 3.897 0.185 -1415 -1071 657
H26 -1.257 3.943 1.371 -324 -10 60

## C#CC[C@@H](C=C)C[C@@H](C=C)C1CC1

Energy above the relaxed shape: 2179 meV

atom x y z Fx Fy Fz
C1 -0.531 -2.482 -2.818 5003 4414 2651
C2 0.383 -1.691 -2.336 -5961 -5145 -3082
C3 1.400 -0.830 -1.812 -743 1646 -347
C4 0.801 0.618 -1.442 -2354 -2939 1348
C5 0.337 1.277 -2.668 2227 272 293
C6 -0.800 1.847 -2.922 -3446 1341 -727
C7 -0.425 0.449 -0.399 2772 1805 -564
C8 -0.008 -0.307 0.884 -2183 -193 -808
C9 1.088 0.280 1.607 5046 -75 477
C10 2.318 -0.340 1.919 -8919 -3856 -4339
C11 -1.274 -0.325 1.751 1147 -3717 -2653
C12 -1.142 -0.701 3.201 -3361 -557 -521
C13 -1.551 0.666 2.679 -2982 2974 3125
H14 -1.286 -3.097 -3.250 72 30 63
H15 1.827 -1.318 -0.956 618 117 346
H16 2.100 -0.674 -2.634 480 -49 360
H17 1.612 1.097 -0.964 816 963 381
H18 1.150 1.433 -3.340 380 37 -908
H19 -1.025 2.415 -3.858 565 -691 831
H20 -1.686 1.802 -2.249 911 -67 -421
H21 -1.198 -0.020 -0.957 -753 -770 -92
H22 -0.788 1.497 -0.178 407 -1073 112
H23 0.269 -1.330 0.621 -260 -116 28
H24 1.104 1.352 1.739 -333 291 257
H25 2.974 0.115 2.422 5239 3363 3617
H26 2.321 -1.458 1.764 489 1361 198
H27 -2.100 -0.807 1.217 222 234 284
H28 -0.233 -0.743 3.673 2040 -345 714
H29 -1.949 -1.401 3.568 1088 1155 -221
H30 -0.854 1.484 2.806 -52 -72 156
H31 -2.640 0.963 2.894 1827 -337 -557